Enthalpies of isomers (computed, isolated molecules, 298.15 K)

**C6H9NO5 (±0.02 eV)**

| isomer | relative enthalpy (eV) |
| --- | --- |
| O=C(CC1CCC1)OO[N+](=O)[O-] | 8.451 |
| O=C(OCC1CC1)[C@H](O)[N+](=O)[O-] | 5.247 |
| O=C(/C=C/[C@H](O)[N+](=O)[O-])CCO | 5.191 |
| O=C(CCO)CCC(=O)[N+](=O)[O-] | 4.722 |
| CC(=O)O[C@H](CC=O)C[N+](=O)[O-] | 4.273 |
| CC(=O)O[C@H]1C[C@@H]([N+](=O)[O-])CO1 | 4.192 |
| CC(=O)C[C@H](OC(C)=O)[N+](=O)[O-] | 4.002 |
| COCC(=O)O/N=C\OC(C)=O | 3.734 |
| COC(=O)[C@H](N)C(=O)OCC=O | 1.985 |
| CC(=O)OCC(=O)NCC(=O)O | 0.508 |
| NC(=O)COC(=O)CCC(=O)O | 0.179 |
| O=C(O)CCNC(=O)CC(=O)O | 0.000 |

**C7H13N (±0.008 eV)**

| isomer | relative enthalpy (eV) |
| --- | --- |
| C[C@]12CNCC[C@@H]1C2 | 1.547 |
| C[C@]12CNCC[C@H]1C2 | 0.000 |

**C18H23N3O3 (±0.015 eV)**

| isomer | relative enthalpy (eV) |
| --- | --- |
| CC(=O)N1C[C@H](N(C)c2cccc(C#N)c2)C[C@@H](CCO)[C@H]1C=O | 0.051 |
| CC(=O)N1C[C@H](N(C)c2cccc(C#N)c2)C[C@H](CCO)[C@H]1C=O | 0.033 |
| CC(=O)N1C[C@H](N(C)c2cccc(C#N)c2)C[C@H](CCO)[C@@H]1C=O | 0.009 |
| CC(=O)N1C[C@H](N(C)c2cccc(C#N)c2)C[C@@H](CCO)[C@@H]1C=O | 0.000 |

**C11H18O2 (±0.02 eV)**

| isomer | relative enthalpy (eV) |
| --- | --- |
| C1CC[C@H]2COO[C@]23CCC[C@@H]3C1 | 0.959 |
| C#CC[C@H](O)CC(=O)CC(C)(C)C | 0.000 |

**C7H13NO2 (±0.009 eV)**

| isomer | relative enthalpy (eV) |
| --- | --- |
| CCN(C)/C=C\CC(=O)O | 0.112 |
| CCN(C)/C=C/CC(=O)O | 0.000 |

**C10H14ClN5O5 (±0.013 eV)**

| isomer | relative enthalpy (eV) |
| --- | --- |
| CO[C@H]1[C@H](C(=O)O)[C@@H](NC(C)=O)N1[C@H](O)c1[nH]nnc1Cl | 0.067 |
| CO[C@H]1[C@H](C(=O)O)[C@@H](NC(C)=O)N1[C@@H](O)c1[nH]nnc1Cl | 0.048 |
| CO[C@H]1[C@H](C(=O)O)[C@H](NC(C)=O)N1[C@H](O)c1[nH]nnc1Cl | 0.043 |
| CO[C@H]1[C@H](C(=O)O)[C@H](NC(C)=O)N1[C@@H](O)c1[nH]nnc1Cl | 0.000 |